Computed reaction enthalpies from bond strengths (gas phase, 298.15 K, bond dissociation enthalpies in kcal/mol, from a machine-learned potential, ±0.5 kcal/mol):

COS(=O)(=O)OCC(C)=O + hydrogen ([H][H]) → acetone (CC(C)=O) + COS(=O)(=O)O: ΔH -19.7 kcal/mol
  broken: C-O in COS(=O)(=O)OCC(C)=O 81.5, H-H in hydrogen ([H][H]) 104.1
  formed: C-H in acetone (CC(C)=O) 96.4, O-H in COS(=O)(=O)O 108.9

COS(=O)(=O)OCC1CC1 + chlorine (ClCl) → hydrogen chloride (Cl) + O=S(=O)(OCCl)OCC1CC1: ΔH -26.2 kcal/mol
  broken: H-C in COS(=O)(=O)OCC1CC1 101.2, Cl-Cl in chlorine (ClCl) 57.8
  formed: H-Cl in hydrogen chloride (Cl) 103.0, C-Cl in O=S(=O)(OCCl)OCC1CC1 82.2